## Computed conformers of CN/C(=C\c1ncn(/C=C/c2ncc(SC)cc2N)n1)OC (isolated molecules, atoms numbered as in the SMILES, hydrogens last, machine-learned potential, ±0.004 eV)

conformer	shape	ΔE (eV)
1	C1-N2-C3-C4 -161°; C3-C4-C5-N6 3°; C7-N8-C9-C10 -179°; C9-C10-C11-N12 11°; C13-C14-S15-C16 179°; hydrogen bond N2-H···N6 1.97 Å	0.000
2	C1-N2-C3-C4 -161°; C3-C4-C5-N6 1°; C7-N8-C9-C10 -179°; C9-C10-C11-N12 -8°; C13-C14-S15-C16 65°; hydrogen bond N2-H···N6 1.98 Å	0.027
3	C1-N2-C3-C4 161°; C3-C4-C5-N6 -2°; C7-N8-C9-C10 -178°; C9-C10-C11-N12 -153°; C13-C14-S15-C16 -1°; hydrogen bond N2-H···N6 1.98 Å	0.090
4	C1-N2-C3-C4 -161°; C3-C4-C5-N6 1°; C7-N8-C9-C10 -176°; C9-C10-C11-N12 -152°; C13-C14-S15-C16 -2°; hydrogen bond N2-H···N6 1.98 Å	0.091
5	C1-N2-C3-C4 -168°; C3-C4-C5-N6 -180°; C7-N8-C9-C10 -8°; C9-C10-C11-N12 -14°; C13-C14-S15-C16 3°; hydrogen bond N2-H···N20 1.97 Å	0.108